Computed geometry (isolated molecules, Å, at the energy minimum):

O=[N+]([O-])C#CN1CSC[C@@H]1O, C5H6N2O3S:

17
O=[N+]([O-])C#CN1CSC[C@@H]1O
N -2.7126 -0.5469 -2.5902
C -1.7856 -0.2740 -1.6002
C -0.4341 -0.1753 1.6242
C 1.3406 0.2634 -0.0599
H 2.2464 -1.1527 1.3089
H 3.0300 0.4499 1.2799
H 1.7112 -0.2933 -0.9173
H -1.3076 0.4500 1.7946
S 0.9761 0.5103 2.5262
H 1.1979 2.1289 0.3745
O 1.4415 1.6129 -0.4031
H -0.6425 -1.1954 1.9436
C 2.0845 -0.0799 1.2213
N -0.0313 -0.1552 0.2160
C -0.9370 -0.2317 -0.7401
O -3.8560 -0.8034 -2.2274
O -2.3215 -0.5076 -3.7511

Rotational constants (GHz): 2.500, 0.418, 0.376

O=[N+]([O-])/C(=C\C1CCC1)[C@@H]1CCOO1, C9H13NO4:

27
O=[N+]([O-])/C(=C\C1CCC1)[C@@H]1CCOO1
C -0.3110 0.8431 -0.6577
H 0.2349 3.9480 2.1630
H 0.5535 4.0368 -0.1853
H 1.6546 2.8614 2.1724
C 0.6399 3.0343 0.2234
C -0.3610 -1.7100 -0.5962
C 0.8831 -2.4542 -0.0361
H -0.3391 -1.7532 -1.6818
H 0.1326 -4.2947 -0.9452
N 0.3297 0.9405 -1.9638
C -0.6039 -0.3330 -0.1005
C 0.0348 -3.7434 -0.0115
H 0.1722 -4.4261 0.8228
C -0.6216 2.1932 -0.0549
O 0.1654 1.9981 -2.5673
C -1.2264 -2.8535 -0.0174
H -1.5459 -2.6184 0.9985
H 1.5243 2.5638 -0.1993
C 0.6679 3.0364 1.7505
H 1.1107 -2.1130 0.9739
H 1.7840 -2.4231 -0.6426
O -1.2502 2.0444 1.2096
H -2.0868 -3.1776 -0.5981
O -0.1234 1.9173 2.1272
O 0.9964 0.0036 -2.3791
H -1.3376 2.7263 -0.6761
H -1.0770 -0.2468 0.8718

Rotational constants (GHz): 1.026, 0.471, 0.369

O=[N+]([O-])/C(=C/[C@@H]1CSC[C@@H]2CCC[C@@H]21)c1cccc2nncnc12, C17H18N4O2S:

42
O=[N+]([O-])/C(=C/[C@@H]1CSC[C@@H]2CCC[C@@H]21)c1cccc2nncnc12
C 1.0566 0.4335 -0.9298
N -2.0477 -0.7523 -2.8386
C 0.0993 -0.2072 -1.8864
H 1.9032 0.8899 1.8567
H 0.4777 -0.9523 -2.5761
C -1.9868 2.3063 -1.2587
C 2.3843 0.7186 -1.6292
O -1.5118 -1.5810 -3.5565
C -3.3408 1.3183 0.9552
C -3.3618 2.7088 0.6923
H 3.1974 -2.8621 1.1544
O -3.2445 -0.5005 -2.8317
C -2.6905 3.1872 -0.3986
H 2.2287 1.3933 -2.4708
H 1.4221 -1.2024 2.9395
C -3.2909 -1.2372 1.4437
N -4.0023 0.8518 2.0498
H 0.6496 1.3877 -0.5887
N -3.9823 -0.4239 2.2928
H 4.0318 -0.6533 0.3027
H 3.1796 -1.2353 2.9034
C 2.2062 -2.4513 1.3409
H -3.9104 3.3512 1.3656
H 0.7021 -2.5160 -0.2710
H -1.4703 2.7072 -2.1204
H -3.3148 -2.2846 1.7081
H -2.6930 4.2448 -0.6185
S 3.5670 1.5341 -0.5418
N -2.6180 -0.8843 0.3761
H 2.8262 -0.1994 -2.0213
C -2.6410 0.4409 0.1047
C 2.2879 -1.2272 2.2764
C 2.2364 -0.0140 1.3436
H 1.6147 -3.2482 1.7865
C 1.5751 -1.9371 0.0260
H 2.2940 -2.0052 -0.7918
H 4.2963 0.6112 1.4970
H 0.2281 -0.4732 0.8063
C 3.6058 0.2561 0.7325
C 1.2019 -0.4718 0.3063
C -1.9535 0.9540 -1.0286
C -1.2116 0.0248 -1.9019

Rotational constants (GHz): 0.312, 0.163, 0.151